Calculated conformers (gas phase, atoms numbered as in the SMILES, hydrogens last, from a machine-learned potential, ±0.004 eV):

N[C@@](O)(CCF)CC(=O)O:

conformer: shape | energy above the lowest (eV)
1: H11-N1-C2-O3 54°; N1-C2-O3-H13 -172°; N1-C2-C4-C5 60°; C2-C4-C5-F6 -179°; N1-C2-C7-C8 179°; hydrogen bond O3-H···O9 2.02 Å | 0.000
2: H11-N1-C2-O3 63°; N1-C2-O3-H13 77°; N1-C2-C4-C5 -50°; C2-C4-C5-F6 -54°; N1-C2-C7-C8 -174°; hydrogen bond O10-H···O3 1.80 Å | 0.016
3: H11-N1-C2-O3 71°; N1-C2-O3-H13 177°; N1-C2-C4-C5 63°; C2-C4-C5-F6 76°; N1-C2-C7-C8 69°; hydrogen bond N1-H···O9 2.18 Å | 0.053
4: H11-N1-C2-O3 172°; N1-C2-O3-H13 -37°; N1-C2-C4-C5 -176°; C2-C4-C5-F6 177°; N1-C2-C7-C8 -67°; hydrogen bond N1-H···O9 2.19 Å | 0.055
5: H11-N1-C2-O3 -71°; N1-C2-O3-H13 48°; N1-C2-C4-C5 -84°; C2-C4-C5-F6 55°; N1-C2-C7-C8 -58° | 0.082

N[C@@](O)(CCF)c1cccs1:

1: H12-N1-C2-O3 61°; N1-C2-O3-H14 156°; N1-C2-C4-C5 173°; C2-C4-C5-F6 63°; N1-C2-C7-C8 135° | 0.000
2: H12-N1-C2-O3 60°; N1-C2-O3-H14 -68°; N1-C2-C4-C5 -72°; C2-C4-C5-F6 66°; N1-C2-C7-C8 153° | 0.017
3: H12-N1-C2-O3 -55°; N1-C2-O3-H14 -66°; N1-C2-C4-C5 -179°; C2-C4-C5-F6 -180°; N1-C2-C7-C8 146° | 0.051
4: H12-N1-C2-O3 -57°; N1-C2-O3-H14 -54°; N1-C2-C4-C5 69°; C2-C4-C5-F6 -65°; N1-C2-C7-C8 -8° | 0.091
5: H12-N1-C2-O3 53°; N1-C2-O3-H14 50°; N1-C2-C4-C5 -80°; C2-C4-C5-F6 55°; N1-C2-C7-C8 -33° | 0.092

N[C@@](O)(CCO)CCCl:

1: H10-N1-C2-O3 -52°; N1-C2-O3-H12 -170°; N1-C2-C4-C5 62°; C2-C4-C5-O6 -65°; C4-C5-O6-H17 44°; hydrogen bond O6-H···N1 1.99 Å | 0.000
2: H10-N1-C2-O3 -51°; N1-C2-O3-H12 74°; N1-C2-C4-C5 -47°; C2-C4-C5-O6 -55°; C4-C5-O6-H17 -178°; hydrogen bond O3-H···O6 2.00 Å | 0.029
3: H10-N1-C2-O3 -65°; N1-C2-O3-H12 157°; N1-C2-C4-C5 176°; C2-C4-C5-O6 61°; C4-C5-O6-H17 -173°; hydrogen bond O3-H···O6 1.89 Å | 0.036
4: H10-N1-C2-O3 64°; N1-C2-O3-H12 46°; N1-C2-C4-C5 -58°; C2-C4-C5-O6 70°; C4-C5-O6-H17 -53°; hydrogen bond O6-H···N1 2.03 Å | 0.046
5: H10-N1-C2-O3 -60°; N1-C2-O3-H12 168°; N1-C2-C4-C5 174°; C2-C4-C5-O6 58°; C4-C5-O6-H17 74°; hydrogen bond O3-H···O6 1.99 Å | 0.049

N[C@@](O)(CCO)C[N+](=O)[O-]:

1: H11-N1-C2-O3 53°; N1-C2-O3-H13 -166°; N1-C2-C4-C5 62°; C2-C4-C5-O6 -65°; C4-C5-O6-H18 48°; hydrogen bond O3-H···O10 2.02 Å; hydrogen bond O6-H···N1 2.05 Å | 0.000
2: H11-N1-C2-O3 -66°; N1-C2-O3-H13 -65°; N1-C2-C4-C5 -73°; C2-C4-C5-O6 -75°; C4-C5-O6-H18 52°; hydrogen bond O3-H···O10 2.06 Å; hydrogen bond O6-H···O3 1.99 Å | 0.005
3: H11-N1-C2-O3 163°; N1-C2-O3-H13 82°; N1-C2-C4-C5 -56°; C2-C4-C5-O6 -63°; C4-C5-O6-H18 170°; hydrogen bond O3-H···O6 1.87 Å | 0.034
4: H11-N1-C2-O3 64°; N1-C2-O3-H13 73°; N1-C2-C4-C5 -49°; C2-C4-C5-O6 -54°; C4-C5-O6-H18 -178°; hydrogen bond N1-H···O10 2.16 Å; hydrogen bond O3-H···O6 2.01 Å | 0.049
5: H11-N1-C2-O3 152°; N1-C2-O3-H13 -22°; N1-C2-C4-C5 -66°; C2-C4-C5-O6 66°; C4-C5-O6-H18 -178°; hydrogen bond N1-H···O9 2.22 Å; hydrogen bond N1-H···O6 2.08 Å | 0.054

N[C@@](O)(CCO)c1ccncc1:

1: H13-N1-C2-O3 -54°; N1-C2-O3-H15 153°; N1-C2-C4-C5 174°; C2-C4-C5-O6 63°; C4-C5-O6-H20 -172°; hydrogen bond O3-H···O6 1.89 Å | 0.000
2: H13-N1-C2-O3 -53°; N1-C2-O3-H15 -60°; N1-C2-C4-C5 -61°; C2-C4-C5-O6 -71°; C4-C5-O6-H20 43°; hydrogen bond O6-H···O3 1.98 Å | 0.075
3: H13-N1-C2-O3 84°; N1-C2-O3-H15 33°; N1-C2-C4-C5 -173°; C2-C4-C5-O6 70°; C4-C5-O6-H20 -49°; hydrogen bond O6-H···O3 2.01 Å | 0.091
4: H13-N1-C2-O3 78°; N1-C2-O3-H15 35°; N1-C2-C4-C5 74°; C2-C4-C5-O6 -62°; C4-C5-O6-H20 -176°; hydrogen bond N1-H···O6 2.09 Å | 0.092
5: H13-N1-C2-O3 53°; N1-C2-O3-H15 77°; N1-C2-C4-C5 -53°; C2-C4-C5-O6 -62°; C4-C5-O6-H20 168°; hydrogen bond O3-H···O6 1.88 Å | 0.097

N[C@@](O)(CCc1ccccc1)B(O)O:

1: H15-N1-C2-O3 -67°; N1-C2-O3-H17 -156°; N1-C2-C4-C5 51°; C2-C4-C5-C6 57°; C4-C5-C6-C7 59°; hydrogen bond O3-H···O14 2.29 Å | 0.000
2: H15-N1-C2-O3 -68°; N1-C2-O3-H17 56°; N1-C2-C4-C5 -171°; C2-C4-C5-C6 -64°; C4-C5-C6-C7 -77°; hydrogen bond O13-H···O3 2.13 Å | 0.041
3: H15-N1-C2-O3 52°; N1-C2-O3-H17 72°; N1-C2-C4-C5 48°; C2-C4-C5-C6 61°; C4-C5-C6-C7 -123°; hydrogen bond O14-H···O3 2.19 Å | 0.081
4: H15-N1-C2-O3 -58°; N1-C2-O3-H17 -84°; N1-C2-C4-C5 -170°; C2-C4-C5-C6 -62°; C4-C5-C6-C7 97°; hydrogen bond O3-H···O13 2.22 Å | 0.179
5: H15-N1-C2-O3 72°; N1-C2-O3-H17 -58°; N1-C2-C4-C5 52°; C2-C4-C5-C6 61°; C4-C5-C6-C7 -94° | 0.212